Computed vibrations (gas phase, harmonic):

**N[C@@H]1CCc2nnc(/C=N/OCO)cc21, C9H12N4O2**

Vibrational wavenumbers, cm⁻¹: 29, 51, 78, 106, 126, 148, 190, 216, 229, 269, 308, 317, 331, 394, 424, 463, 479, 538, 552, 561, 618, 648, 667, 768, 774, 817, 834, 880, 933, 940, 953, 972, 976, 996, 1050, 1061, 1082, 1099, 1117, 1124, 1153, 1160, 1192, 1220, 1237, 1268, 1298, 1315, 1316, 1336, 1359, 1393, 1407, 1434, 1441, 1465, 1484, 1500, 1516, 1586, 1651, 1665, 1667, 3023, 3042, 3048, 3054, 3113, 3125, 3161, 3164, 3215, 3497, 3589, 3829
Zero-point energy: 5.892 eV
Entropy at 298.15 K (vibrations below 60 cm^-1 counted as 60): 488.8 J/(mol K)
Rotational constants (GHz): 1.245, 0.279, 0.233

**N[C@@H]1CCc2nnc(/C=N\OCO)cc21, C9H12N4O2**

Vibrational wavenumbers, cm⁻¹: 23, 45, 83, 106, 127, 140, 160, 218, 256, 269, 310, 346, 380, 417, 427, 446, 494, 540, 584, 609, 650, 702, 737, 767, 796, 810, 835, 891, 909, 915, 930, 950, 965, 994, 1037, 1043, 1090, 1092, 1123, 1127, 1138, 1164, 1195, 1220, 1247, 1257, 1306, 1309, 1338, 1345, 1365, 1379, 1408, 1415, 1443, 1450, 1476, 1494, 1516, 1585, 1645, 1657, 1679, 3013, 3060, 3061, 3066, 3115, 3129, 3159, 3196, 3248, 3496, 3585, 3824
Zero-point energy: 5.910 eV
Entropy at 298.15 K (vibrations below 60 cm^-1 counted as 60): 484.9 J/(mol K)
Rotational constants (GHz): 1.203, 0.313, 0.263

**O=C(O)/C(=C\Br)C1CC1, C6H7BrO2**

Vibrational wavenumbers, cm⁻¹: 28, 65, 124, 145, 169, 268, 284, 397, 444, 515, 562, 624, 727, 771, 793, 819, 845, 862, 914, 955, 1055, 1068, 1088, 1134, 1165, 1173, 1203, 1236, 1286, 1373, 1418, 1473, 1516, 1653, 1804, 3148, 3154, 3174, 3221, 3236, 3248, 3773
Zero-point energy: 3.280 eV
Entropy at 298.15 K (vibrations below 60 cm^-1 counted as 60): 408.7 J/(mol K)
Rotational constants (GHz): 1.747, 0.705, 0.532

**C#C[C@@]1(C(F)F)C[C@H](F)C[C@@H](S(C)(=O)=O)C1, C10H13F3O2S**

Vibrational wavenumbers, cm⁻¹: 40, 57, 78, 102, 107, 123, 151, 164, 193, 206, 230, 263, 292, 296, 331, 350, 385, 390, 421, 485, 486, 509, 533, 538, 563, 657, 661, 669, 706, 767, 778, 834, 851, 885, 908, 936, 965, 973, 986, 1019, 1086, 1115, 1124, 1130, 1141, 1158, 1179, 1186, 1225, 1249, 1303, 1306, 1338, 1354, 1363, 1370, 1384, 1392, 1398, 1404, 1405, 1430, 1460, 1466, 1476, 1485, 1504, 2178, 3053, 3062, 3062, 3065, 3072, 3086, 3121, 3122, 3126, 3147, 3167, 3181, 3462
Zero-point energy: 6.089 eV
Entropy at 298.15 K (vibrations below 60 cm^-1 counted as 60): 529.7 J/(mol K)
Rotational constants (GHz): 0.743, 0.331, 0.296

**C#C[C@@]1(C(F)F)C[C@H](F)C[C@H](S(C)(=O)=O)C1, C10H13F3O2S**

Vibrational wavenumbers, cm⁻¹: 39, 60, 85, 103, 104, 120, 134, 181, 196, 198, 240, 248, 266, 311, 327, 341, 368, 424, 436, 464, 476, 489, 522, 542, 570, 582, 661, 675, 696, 769, 778, 825, 884, 898, 929, 966, 972, 983, 1016, 1059, 1091, 1113, 1120, 1128, 1160, 1180, 1188, 1194, 1222, 1250, 1289, 1305, 1317, 1340, 1353, 1368, 1375, 1387, 1389, 1410, 1415, 1418, 1460, 1467, 1493, 1497, 1517, 2172, 3052, 3057, 3059, 3063, 3066, 3069, 3101, 3117, 3127, 3129, 3166, 3180, 3457
Zero-point energy: 6.088 eV
Entropy at 298.15 K (vibrations below 60 cm^-1 counted as 60): 531.3 J/(mol K)
Rotational constants (GHz): 0.600, 0.353, 0.293